# Conformers, computed (gas phase, atoms numbered as in the SMILES, hydrogens last, ±0.1 kcal/mol)

## CC(C)BCC1CCC1

conformer  shape                                                  energy above the lowest (kcal/mol)
1          C1-C2-B4-C5 -138°; C2-B4-C5-C6 -3°; B4-C5-C6-C7 -176°  0.00
2          C1-C2-B4-C5 1°; C2-B4-C5-C6 -170°; B4-C5-C6-C7 71°     0.47
3          C1-C2-B4-C5 2°; C2-B4-C5-C6 113°; B4-C5-C6-C7 -172°    0.82
4          C1-C2-B4-C5 -120°; C2-B4-C5-C6 -180°; B4-C5-C6-C7 52°  2.19
5          C1-C2-B4-C5 5°; C2-B4-C5-C6 179°; B4-C5-C6-C7 52°      2.23

## CC(C)BCCC#N

conformer  shape                                                    energy above the lowest (kcal/mol)
1          C1-C2-B4-C5 -148°; C2-B4-C5-C6 -152°; B4-C5-C6-C7 64°    0.00
2          C1-C2-B4-C5 -144°; C2-B4-C5-C6 -161°; B4-C5-C6-C7 -175°  0.29
3          C1-C2-B4-C5 113°; C2-B4-C5-C6 -160°; B4-C5-C6-C7 66°     0.34
4          C1-C2-B4-C5 5°; C2-B4-C5-C6 179°; B4-C5-C6-C7 180°       0.42
5          C1-C2-B4-C5 -119°; C2-B4-C5-C6 0°; B4-C5-C6-C7 -180°     0.71

## CC(C)BCOc1ccccc1

conformer  shape                                                                       energy above the lowest (kcal/mol)
1          C1-C2-B4-C5 160°; C2-B4-C5-O6 -3°; B4-C5-O6-C7 178°; C5-O6-C7-C8 2°         0.00
2          C1-C2-B4-C5 -138°; C2-B4-C5-O6 -173°; B4-C5-O6-C7 -179°; C5-O6-C7-C8 -180°  1.26
3          C1-C2-B4-C5 121°; C2-B4-C5-O6 -178°; B4-C5-O6-C7 179°; C5-O6-C7-C8 0°       1.37
4          C1-C2-B4-C5 118°; C2-B4-C5-O6 -172°; B4-C5-O6-C7 66°; C5-O6-C7-C8 6°        1.60
5          C1-C2-B4-C5 9°; C2-B4-C5-O6 -175°; B4-C5-O6-C7 66°; C5-O6-C7-C8 5°          1.91

## CC(C)BCc1ccc(F)cc1

conformer  shape                                                 energy above the lowest (kcal/mol)
1          C1-C2-B4-C5 -131°; C2-B4-C5-C6 91°; B4-C5-C6-C7 -92°  0.00
2          C1-C2-B4-C5 113°; C2-B4-C5-C6 89°; B4-C5-C6-C7 80°    0.02
3          C1-C2-B4-C5 -9°; C2-B4-C5-C6 -92°; B4-C5-C6-C7 101°   0.30
4          C1-C2-B4-C5 120°; C2-B4-C5-C6 0°; B4-C5-C6-C7 88°     0.82

## CC(C)BCc1ccc(N)cc1

conformer  shape                                                                     energy above the lowest (kcal/mol)
1          C1-C2-B4-C5 113°; C2-B4-C5-C6 88°; B4-C5-C6-C7 80°; C8-C9-N10-H25 156°    0.00
2          C1-C2-B4-C5 109°; C2-B4-C5-C6 91°; B4-C5-C6-C7 -90°; C8-C9-N10-H25 -156°  0.01
3          C1-C2-B4-C5 9°; C2-B4-C5-C6 93°; B4-C5-C6-C7 76°; C8-C9-N10-H25 27°       0.38
4          C1-C2-B4-C5 -134°; C2-B4-C5-C6 95°; B4-C5-C6-C7 77°; C8-C9-N10-H25 27°    0.42
5          C1-C2-B4-C5 -88°; C2-B4-C5-C6 -3°; B4-C5-C6-C7 99°; C8-C9-N10-H25 -155°   0.98

## CC(C)BCc1ccco1

conformer  shape                                                  energy above the lowest (kcal/mol)
1          C1-C2-B4-C5 143°; C2-B4-C5-C6 2°; B4-C5-C6-C7 -109°    0.00
2          C1-C2-B4-C5 155°; C2-B4-C5-C6 -2°; B4-C5-C6-C7 108°    0.08
3          C1-C2-B4-C5 -12°; C2-B4-C5-C6 -86°; B4-C5-C6-C7 -65°   0.27
4          C1-C2-B4-C5 100°; C2-B4-C5-C6 -175°; B4-C5-C6-C7 116°  1.24
5          C1-C2-B4-C5 -19°; C2-B4-C5-C6 -176°; B4-C5-C6-C7 115°  1.28